Computed isomers (gas phase, 298.15 K)

C6H9NO3 (±0.009 eV):

isomer: enthalpy above the lowest of these (eV)
COC(=O)/C=C\[C@H](N)C=O: 0.000
COC(=O)/C=C/[C@H](N)C=O: 0.004

C20H27NO3 (±0.015 eV):

C(=C/[C@H]1OCO[C@H]2CCCCC[C@@H]12)/c1ccc2c(n1)CCOCC2: 0.035
C(=C/[C@H]1OCO[C@@H]2CCCCC[C@@H]12)/c1ccc2c(n1)CCOCC2: 0.331
C(=C\[C@H]1OCO[C@H]2CCCCC[C@H]12)/c1ccc2c(n1)CCOCC2: 0.000
C(=C/[C@H]1OCO[C@H]2CCCCC[C@H]12)/c1ccc2c(n1)CCOCC2: 0.134

C14H16O2 (±0.011 eV):

C=C(/C=C/CC(C)=O)c1ccc(OC)cc1: 0.000
C=C(/C=C\CC(C)=O)c1ccc(OC)cc1: 0.031

C8H16N2S (±0.009 eV):

C1CC[C@H]2SCNC[C@@H]2NC1: 0.000
C1CC[C@H]2SCNC[C@H]2NC1: 0.039

C5H7NO2Si (±0.008 eV):

N#C[C@H]1C(=O)OC[C@H]1[SiH3]: 0.019
N#C[C@H]1C(=O)OC[C@@H]1[SiH3]: 0.000

C8H11F3O2 (±0.02 eV):

O=C(O)[C@H]1CCC[C@@H](C(F)(F)F)C1: 0.000
COC/C=C/[C@H]1C[C@H]1OC(F)(F)F: 3.305
O[C@H]([C@H]1OC[C@H]2CC[C@H]21)C(F)(F)F: 2.237